# Calculated effects of one substituent (gas phase, 298.15 K, ±0.6 kcal/mol)

## Deprotonation enthalpy

substituent: molecule | product | deprotonation enthalpy (kcal/mol)
nitro: O=[N+]([O-])CCc1cccc(C2CC2)c1 | O=[N+]([O-])[CH-]Cc1cccc(C2CC2)c1 | 351.2
formyl: O=CCCc1cccc(C2CC2)c1 | O=C[CH-]Cc1cccc(C2CC2)c1 | 356.9
acetyl: CC(=O)CCc1cccc(C2CC2)c1 | CC(=O)[CH-]Cc1cccc(C2CC2)c1 | 361.9
carboxy: O=C(O)CCc1cccc(C2CC2)c1 | O=C(O)[CH-]Cc1cccc(C2CC2)c1 | 362.6
methylsulfonyl: CS(=O)(=O)CCc1cccc(C2CC2)c1 | CS(=O)(=O)[CH-]Cc1cccc(C2CC2)c1 | 365.6
methoxycarbonyl: COC(=O)CCc1cccc(C2CC2)c1 | COC(=O)[CH-]Cc1cccc(C2CC2)c1 | 365.8
carbamoyl: NC(=O)CCc1cccc(C2CC2)c1 | NC(=O)[CH-]Cc1cccc(C2CC2)c1 | 368.7
cyano: N#CCCc1cccc(C2CC2)c1 | N#C[CH-]Cc1cccc(C2CC2)c1 | 371.0

## Exchange of methylsulfonyloxy for amino with N

substituent: molecule | product | reaction enthalpy (kcal/mol)
bromo: CC(Br)OS(C)(=O)=O | CC(N)Br + CS(=O)(=O)O | -4.0
methylsulfonyl: CC(OS(C)(=O)=O)S(C)(=O)=O | CC(N)S(C)(=O)=O + CS(=O)(=O)O | -2.7
carboxy: CC(OS(C)(=O)=O)C(=O)O | CC(N)C(=O)O + CS(=O)(=O)O | -0.2
formyl: CC(C=O)OS(C)(=O)=O | CC(N)C=O + CS(=O)(=O)O | -0.1
acetoxy: CC(=O)OC(C)OS(C)(=O)=O | CC(=O)OC(C)N + CS(=O)(=O)O | 0.1
vinyl: C=CC(C)OS(C)(=O)=O | C=CC(C)N + CS(=O)(=O)O | 1.5
hydroxymethyl: CC(CO)OS(C)(=O)=O | CC(N)CO + CS(=O)(=O)O | 2.2
aminomethyl: CC(CN)OS(C)(=O)=O | CC(N)CN + CS(=O)(=O)O | 2.7
methoxy: COC(C)OS(C)(=O)=O | COC(C)N + CS(=O)(=O)O | 3.1
cyclobutyl: CC(OS(C)(=O)=O)C1CCC1 | CC(N)C1CCC1 + CS(=O)(=O)O | 3.3
4-methylphenyl: Cc1ccc(C(C)OS(C)(=O)=O)cc1 | Cc1ccc(C(C)N)cc1 + CS(=O)(=O)O | 3.6
ethyl: CCC(C)OS(C)(=O)=O | CCC(C)N + CS(=O)(=O)O | 3.7

## Proton affinity

substituent: molecule | product | proton affinity (kcal/mol)
chloromethyl: COCCN(C=O)CCCl | COCCN(C=[OH+])CCCl | 215.3
hydroxy: COCCN(C=O)CO | COCCN(C=[OH+])CO | 215.7
4-nitrophenyl: COCCN(C=O)Cc1ccc([N+](=O)[O-])cc1 | COCCN(C=[OH+])Cc1ccc([N+](=O)[O-])cc1 | 218.2
ethyl: CCCN(C=O)CCOC | CCCN(C=[OH+])CCOC | 218.7
H: COCCN(C)C=O | COCCN(C)C=[OH+] | 221.7
4-fluorophenyl: COCCN(C=O)Cc1ccc(F)cc1 | COCCN(C=[OH+])Cc1ccc(F)cc1 | 222.4
aminomethyl: COCCN(C=O)CCN | COCCN(C=[OH+])CCN | 226.0
4-methylphenyl: COCCN(C=O)Cc1ccc(C)cc1 | COCCN(C=[OH+])Cc1ccc(C)cc1 | 226.3
acetamido: COCCN(C=O)CNC(C)=O | COCCN(C=[OH+])CNC(C)=O | 227.0